Computed conformers of O=C[C@@H]1c2ccccc2N[C@@H]1C(=O)O[C@H]1C[C@H]2CCC[C@H]2CN1 (gas phase, atoms numbered as in the SMILES, hydrogens last, ±0.1 kcal/mol):

conformer: shape, ΔE (kcal/mol)
- 1: O1-C2-C3-C4 -115°; N10-C11-C12-O13 -2°; C11-C12-O14-C15 170°; C12-O14-C15-C16 173°, 0.00
- 2: O1-C2-C3-C4 106°; N10-C11-C12-O13 177°; C11-C12-O14-C15 -173°; C12-O14-C15-C16 164°; O14 on C15 equatorial; C18 on C17 equatorial; C20 on C21 axial, 2.17
- 3: O1-C2-C3-C4 -16°; N10-C11-C12-O13 -19°; C11-C12-O14-C15 176°; C12-O14-C15-C16 79°; O14 on C15 axial; C18 on C17 axial; C20 on C21 equatorial, 2.80
- 4: O1-C2-C3-C4 -12°; N10-C11-C12-O13 -18°; C11-C12-O14-C15 175°; C12-O14-C15-C16 172°; O14 on C15 equatorial; C18 on C17 equatorial; C20 on C21 axial, 2.94
- 5: O1-C2-C3-C4 103°; N10-C11-C12-O13 -178°; C11-C12-O14-C15 180°; C12-O14-C15-C16 82°; O14 on C15 equatorial; C18 on C17 equatorial; C20 on C21 axial, 3.31